**Proton affinities (computed, gas phase, 298.15 K, from a machine-learned potential, ±0.6 kcal/mol)**

**COC1SCCCC1CNc1cc(O)c(Cl)c(F)c1**

ion formed: atom | proton affinity (kcal/mol)
- COC1SCCCC1C[NH2+]c1cc(O)c(Cl)c(F)c1: N | 223.9
- COC1[SH+]CCCC1CNc1cc(O)c(Cl)c(F)c1: S | 205.5
- COC1SCCCC1CNc1cc([OH2+])c(Cl)c(F)c1: O | 181.3

**CCc1cccc(NCC(C)=O)c1**

- CCc1cccc([NH2+]CC(C)=O)c1: N | 221.9

**C[N+]([O-])=Cc1ccncc1**

- C[N+]([O-])=Cc1cc[nH+]cc1: N | 228.9

**CC(=O)Oc1cc(Br)nc(N(C)C)n1**

- CC(=O)Oc1cc(Br)nc(N(C)C)[nH+]1: N | 225.6
- CC(=O)Oc1cc(Br)[nH+]c(N(C)C)n1: N | 223.5
- CC(=O)Oc1cc(Br)nc([NH+](C)C)n1: N | 215.8

**CCC(=O)N(C)CC(C)(C)C**

- CCC(=[OH+])N(C)CC(C)(C)C: O | 222.4

**COc1ccc(CON=O)cc1**

- C[OH+]c1ccc(CON=O)cc1: O | 186.0

**COC(=O)c1ccc2ccc(O)nc2c1**

- COC(=O)c1ccc2ccc(O)[nH+]c2c1: N | 221.9
- COC(=[OH+])c1ccc2ccc(O)nc2c1: O | 204.5
- C[OH+]C(=O)c1ccc2ccc(O)nc2c1: O | 183.9
- COC(=O)c1ccc2ccc([OH2+])nc2c1: O | 177.0

**CC(C)(C)N1CC(F)(OCC(=O)OCS(C)(=O)=O)CS1**

- CC(C)(C)[NH+]1CC(F)(OCC(=O)OCS(C)(=O)=O)CS1: N | 234.9
- CC(C)(C)N1CC(F)(OCC(=O)OCS(C)(=O)=O)C[SH+]1: S | 217.4
- CC(C)(C)N1CC(F)(OCC(=[OH+])OCS(C)(=O)=O)CS1: O | 197.5
- CC(C)(C)N1CC(F)([OH+]CC(=O)OCS(C)(=O)=O)CS1: O | 196.0
- CC(C)(C)N1CC(F)(OCC(=O)OCS(C)(=O)=[OH+])CS1: O | 195.5

**NC(=O)CC(=O)C(=O)CCCO**

- NC(=[OH+])CC(=O)C(=O)CCCO: O | 216.7
- NC(=O)CC(=O)C(=O)CCC[OH2+]: O | 213.0

**COCNC(=O)c1cccc(C(=O)O)c1**

- COCNC(=[OH+])c1cccc(C(=O)O)c1: O | 215.3
- COCNC(=O)c1cccc(C(O)=[OH+])c1: O | 196.5